**Electron affinities of radicals (computed, isolated molecules, 298.15 K, machine-learned potential, ±0.03 eV)**

{"radical": "C1=C(C2CC2)c2ccc(-c3ccccc3)cc2[N]1", "anion": "c1ccc(-c2ccc3c(C4CC4)c[n-]c3c2)cc1", "electron_affinity_ev": 2.419}
{"radical": "Brc1ccc2c(c1)[N]C(c1ccccc1)=N2", "anion": "Brc1ccc2nc(-c3ccccc3)[n-]c2c1", "electron_affinity_ev": 3.435}
{"radical": "BrC1=Nc2ccc(Br)cc2[N]1", "anion": "Brc1ccc2nc(Br)[n-]c2c1", "electron_affinity_ev": 3.727}
{"radical": "Brc1ccc2c(c1)[N]C(Cc1ccccc1)=N2", "anion": "Brc1ccc2nc(Cc3ccccc3)[n-]c2c1", "electron_affinity_ev": 3.484}